Conformers of O=C(c1cc[nH]c1)c1cccc2ccccc12 (computed, gas phase, atoms numbered as in the SMILES, hydrogens last, machine-learned potential, ±0.1 kcal/mol)

conformer: shape | relative energy (kcal/mol)
1: O1-C2-C3-C4 8°; O1-C2-C8-C9 -130° | 0.00
2: O1-C2-C3-C4 -166°; O1-C2-C8-C9 -133° | 0.32
3: O1-C2-C3-C4 -7°; O1-C2-C8-C9 -59° | 0.67